## Conformers, calculated (isolated molecules, atoms numbered as in the SMILES, hydrogens last, machine-learned potential, ±0.4 kJ/mol)

### C#CC[C@H]1CC[C@@H]1C(F)F

{"conformer": "1", "shape": "C2-C3-C4-C5 -53°; C6-C7-C8-F9 -52°", "relative_energy_kj_per_mol": 0.00}
{"conformer": "2", "shape": "C2-C3-C4-C5 -170°; C6-C7-C8-F9 -51°", "relative_energy_kj_per_mol": 0.64}
{"conformer": "3", "shape": "C2-C3-C4-C5 67°; C6-C7-C8-F9 -171°", "relative_energy_kj_per_mol": 2.71}
{"conformer": "4", "shape": "C2-C3-C4-C5 -51°; C6-C7-C8-F9 -51°", "relative_energy_kj_per_mol": 4.69}
{"conformer": "5", "shape": "C2-C3-C4-C5 -168°; C6-C7-C8-F9 69°", "relative_energy_kj_per_mol": 4.77}

### c1cc(CC[C@]23CCCN[C@H]2CCC3)n[nH]1

{"conformer": "1", "shape": "C2-C3-C4-C5 -67°; C3-C4-C5-C6 -66°; C4-C5-C6-C7 -47°; C5 on C6 equatorial; C14 on C6 axial; C12 on C11 equatorial", "relative_energy_kj_per_mol": 0.00}
{"conformer": "2", "shape": "C2-C3-C4-C5 128°; C3-C4-C5-C6 -73°; C4-C5-C6-C7 -56°; C5 on C6 equatorial; C14 on C6 axial; C12 on C11 equatorial", "relative_energy_kj_per_mol": 1.87}
{"conformer": "3", "shape": "C2-C3-C4-C5 -134°; C3-C4-C5-C6 89°; C4-C5-C6-C7 70°; C5 on C6 equatorial; C14 on C6 axial; C12 on C11 equatorial", "relative_energy_kj_per_mol": 2.83}
{"conformer": "4", "shape": "C2-C3-C4-C5 -67°; C3-C4-C5-C6 -61°; C4-C5-C6-C7 -48°; C5 on C6 axial; C14 on C6 equatorial; C12 on C11 axial", "relative_energy_kj_per_mol": 3.02}
{"conformer": "5", "shape": "C2-C3-C4-C5 60°; C3-C4-C5-C6 74°; C4-C5-C6-C7 60°; C5 on C6 equatorial; C14 on C6 axial; C12 on C11 equatorial", "relative_energy_kj_per_mol": 3.48}

### C[C@H](CCC(C)(C)C)P(=O)(O)O

{"conformer": "1", "shape": "C1-C2-C3-C4 65°; C2-C3-C4-C5 175°; C3-C4-C5-C6 178°; C1-C2-P9-O10 -54°; C2-P9-O11-H30 -140°", "relative_energy_kj_per_mol": 0.00}
{"conformer": "2", "shape": "C1-C2-C3-C4 65°; C2-C3-C4-C5 175°; C3-C4-C5-C6 60°; C1-C2-P9-O10 62°; C2-P9-O11-H30 141°", "relative_energy_kj_per_mol": 0.23}
{"conformer": "3", "shape": "C1-C2-C3-C4 176°; C2-C3-C4-C5 -170°; C3-C4-C5-C6 -175°; C1-C2-P9-O10 78°; C2-P9-O11-H30 -165°", "relative_energy_kj_per_mol": 3.10}
{"conformer": "4", "shape": "C1-C2-C3-C4 -66°; C2-C3-C4-C5 173°; C3-C4-C5-C6 175°; C1-C2-P9-O10 171°; C2-P9-O11-H30 -123°", "relative_energy_kj_per_mol": 3.99}
{"conformer": "5", "shape": "C1-C2-C3-C4 162°; C2-C3-C4-C5 -94°; C3-C4-C5-C6 54°; C1-C2-P9-O10 179°; C2-P9-O11-H30 140°", "relative_energy_kj_per_mol": 7.30}

### C[S@](=O)C[C@H](N=O)C(=O)O

{"conformer": "1", "shape": "C1-S2-C4-C5 171°; S2-C4-C5-N6 -166°; C4-C5-N6-O7 1°; C4-C5-C8-O9 21°; C5-C8-O10-H17 -177°", "relative_energy_kj_per_mol": 0.00}
{"conformer": "2", "shape": "C1-S2-C4-C5 72°; S2-C4-C5-N6 -107°; C4-C5-N6-O7 10°; C4-C5-C8-O9 11°; C5-C8-O10-H17 -179°", "relative_energy_kj_per_mol": 0.53}
{"conformer": "3", "shape": "C1-S2-C4-C5 176°; S2-C4-C5-N6 -169°; C4-C5-N6-O7 114°; C4-C5-C8-O9 11°; C5-C8-O10-H17 -178°", "relative_energy_kj_per_mol": 4.02}
{"conformer": "4", "shape": "C1-S2-C4-C5 77°; S2-C4-C5-N6 -175°; C4-C5-N6-O7 105°; C4-C5-C8-O9 -150°; C5-C8-O10-H17 178°", "relative_energy_kj_per_mol": 9.96}
{"conformer": "5", "shape": "C1-S2-C4-C5 177°; S2-C4-C5-N6 -177°; C4-C5-N6-O7 102°; C4-C5-C8-O9 -147°; C5-C8-O10-H17 177°", "relative_energy_kj_per_mol": 10.28}

### C[S@](=O)C[C@@H](N=O)C(=O)O

{"conformer": "1", "shape": "C1-S2-C4-C5 98°; S2-C4-C5-N6 168°; C4-C5-N6-O7 5°; C4-C5-C8-O9 -93°; C5-C8-O10-H17 -10°; hydrogen bond O10-H···O3 1.73 Å", "relative_energy_kj_per_mol": 0.00}
{"conformer": "2", "shape": "C1-S2-C4-C5 162°; S2-C4-C5-N6 138°; C4-C5-N6-O7 2°; C4-C5-C8-O9 -114°; C5-C8-O10-H17 -2°; hydrogen bond O10-H···O3 1.70 Å", "relative_energy_kj_per_mol": 0.18}
{"conformer": "3", "shape": "C1-S2-C4-C5 167°; S2-C4-C5-N6 144°; C4-C5-N6-O7 -141°; C4-C5-C8-O9 -127°; C5-C8-O10-H17 4°; hydrogen bond O10-H···O3 1.68 Å", "relative_energy_kj_per_mol": 2.40}
{"conformer": "4", "shape": "C1-S2-C4-C5 169°; S2-C4-C5-N6 78°; C4-C5-N6-O7 0°; C4-C5-C8-O9 -14°; C5-C8-O10-H17 177°", "relative_energy_kj_per_mol": 3.70}
{"conformer": "5", "shape": "C1-S2-C4-C5 162°; S2-C4-C5-N6 162°; C4-C5-N6-O7 -2°; C4-C5-C8-O9 -41°; C5-C8-O10-H17 179°", "relative_energy_kj_per_mol": 5.70}

### NCC(=O)/C=C/[C@H](O)[SiH3]

{"conformer": "1", "shape": "H10-N1-C2-C3 -59°; N1-C2-C3-O4 0°; C2-C3-C5-C6 -178°; C5-C6-C7-O8 11°; C6-C7-O8-H17 60°", "relative_energy_kj_per_mol": 0.00}
{"conformer": "2", "shape": "H10-N1-C2-C3 56°; N1-C2-C3-O4 0°; C2-C3-C5-C6 178°; C5-C6-C7-O8 8°; C6-C7-O8-H17 180°", "relative_energy_kj_per_mol": 2.88}
{"conformer": "3", "shape": "H10-N1-C2-C3 54°; N1-C2-C3-O4 -2°; C2-C3-C5-C6 176°; C5-C6-C7-O8 6°; C6-C7-O8-H17 -68°", "relative_energy_kj_per_mol": 4.29}
{"conformer": "4", "shape": "H10-N1-C2-C3 62°; N1-C2-C3-O4 2°; C2-C3-C5-C6 2°; C5-C6-C7-O8 -136°; C6-C7-O8-H17 61°", "relative_energy_kj_per_mol": 5.83}
{"conformer": "5", "shape": "H10-N1-C2-C3 59°; N1-C2-C3-O4 1°; C2-C3-C5-C6 -178°; C5-C6-C7-O8 -137°; C6-C7-O8-H17 56°", "relative_energy_kj_per_mol": 6.16}